Tautomers (computed, gas phase, 298.15 K, from a machine-learned potential, ±1.4 kJ/mol):

tautomer A: tautomer B | ΔH (A to B) (kJ/mol) | ΔG (A to B) (kJ/mol) | B at equilibrium (%)
C=C(O)COC=CC#N: CC(=O)COC=CC#N | -46 | -45 | >99
CC(O)=COC=CC#N: CC(=O)COC=CC#N | -35 | -32 | >99
NC(S)=CCCl: NC(=S)CCCl | -57 | -57 | >99
N=C(S)CCCl: NC(=S)CCCl | -36 | -33 | >99
CC(O)=CC(O)Cl: CC(=O)CC(O)Cl | -44 | -44 | >99
C=C(O)CC(O)Cl: CC(=O)CC(O)Cl | -52 | -54 | >99